Computed enthalpies of isomers of C8H15NO (gas phase, 298.15 K, ±0.2 kcal/mol)

| isomer | enthalpy above the lowest of these (kcal/mol) |
| --- | --- |
| C1C[C@H]2CNC[C@H]2CCO1 | 0.6 |
| C1C[C@H]2CNC[C@@H]2CCO1 | 0.0 |